**Computed isomers (gas phase, 298.15 K)**

C10H16F3N2O2P (±1.2 kJ/mol)

isomer,enthalpy above the lowest of these (kJ/mol)
CP(C)[C@@H]([C@@H]1C[C@H](C(N)=O)N[C@@H]1C=O)C(F)(F)F,9
CP(C)[C@@H]([C@H]1C[C@@H](C(N)=O)N[C@H]1C=O)C(F)(F)F,7
CP(C)[C@@H]([C@@H]1C[C@H](C(N)=O)N[C@H]1C=O)C(F)(F)F,0
CP(C)[C@@H]([C@H]1C[C@@H](C(N)=O)N[C@@H]1C=O)C(F)(F)F,0

C7H9NO4 (±2 kJ/mol)

isomer,enthalpy above the lowest of these (kJ/mol)
O=C1[C@@H]([C@H]2CO2)CC[C@@H]1[N+](=O)[O-],354
CC(=O)CCOC(=O)OCC#N,0

C8H10BNO4S (±3 kJ/mol)

isomer,enthalpy above the lowest of these (kJ/mol)
CS(=O)(=O)BCc1ccc([N+](=O)[O-])cc1,589
O=[N+]([O-])c1ccc(CSCB(O)O)cc1,193
C=Cc1cc(B(O)O)cc(S(N)(=O)=O)c1,0

C12H14N2O (±1 kJ/mol)

isomer,enthalpy above the lowest of these (kJ/mol)
COCN(C)/C=C\c1ccc(C#N)cc1,22
COCN(C)/C=C/c1ccc(C#N)cc1,0

C5H6N2O3S (±2 kJ/mol)

isomer,enthalpy above the lowest of these (kJ/mol)
CS(=O)(=O)c1ccc(O)nn1,114
CS(=O)(=O)c1nccc(O)n1,22
CS(=O)(=O)c1ccnc(O)n1,16
CS(=O)(=O)c1cnc(O)nc1,12
NS(=O)(=O)c1cnccc1O,0

C10H8FN5O3S (±1.3 kJ/mol)

isomer,enthalpy above the lowest of these (kJ/mol)
O=S(=O)(Nc1ncc(/C=N\O)nn1)c1ccccc1F,6
O=S(=O)(Nc1ncc(/C=N/O)nn1)c1ccccc1F,0

C18H26N2O (±1.3 kJ/mol)

isomer,enthalpy above the lowest of these (kJ/mol)
CC(C)c1ccc(/N=N/[C@@H]2CC[C@@H]3OCCC[C@H]3C2)cc1,26
CC(C)c1ccc(/N=N/[C@@H]2CC[C@H]3OCCC[C@H]3C2)cc1,22
CC(C)c1ccc(/N=N/[C@@H]2CC[C@@H]3OCCC[C@@H]3C2)cc1,5
CC(C)c1ccc(/N=N/[C@@H]2CC[C@H]3OCCC[C@@H]3C2)cc1,0

C16H16OS (±1.2 kJ/mol)

isomer,enthalpy above the lowest of these (kJ/mol)
COc1ccc(-c2cccc(/C=C/SC)c2)cc1,0
COc1ccc(-c2cccc(/C=C\SC)c2)cc1,0